A distorted molecule: calculated positions (nm) and forces (kJ/mol/nm, ±9); atoms in the order of the SMILES, hydrogens last

Cc1ccc(-c2nccc(CCl)n2)cc1

Energy above the relaxed shape: 192.0 kJ/mol

Positions:
C1 -0.2807 0.1813 -0.3384
C2 -0.1839 0.1299 -0.2309
C3 -0.0509 0.1030 -0.2700
C4 0.0399 0.0506 -0.1825
C5 -0.0011 0.0114 -0.0561
C6 0.0970 -0.0366 0.0528
N7 0.2214 -0.0572 -0.0027
C8 0.3113 -0.1090 0.0846
C9 0.2682 -0.1414 0.2222
C10 0.1350 -0.1196 0.2533
C11 0.0765 -0.1556 0.3897
Cl12 0.1581 -0.0606 0.5222
N13 0.0504 -0.0703 0.1653
C14 -0.1384 0.0413 -0.0123
C15 -0.2164 0.0900 -0.1069
H16 -0.3796 0.1500 -0.3147
H17 -0.2561 0.1564 -0.4368
H18 -0.2843 0.2901 -0.3261
H19 -0.0242 0.1174 -0.3726
H20 0.1405 0.0255 -0.2162
H21 0.4129 -0.1202 0.0535
H22 0.3300 -0.1781 0.2925
H23 0.1012 -0.2555 0.4138
H24 -0.0154 -0.1359 0.3890
H25 -0.1599 0.0130 0.0848
H26 -0.3271 0.1109 -0.0786

Forces:
C1 307 1100 2898
C2 1906 -500 -3583
C3 -1340 562 -406
C4 905 -1152 323
C5 -1060 1144 2861
C6 138 264 -6223
N7 1014 -424 2240
C8 -2535 340 1938
C9 -1361 1580 -4119
C10 1028 -670 1258
C11 7815 -278 -615
Cl12 -356 -132 -438
N13 -1408 35 2207
C14 5384 -1664 -1224
C15 -6319 1848 1196
H16 -821 -482 21
H17 568 -447 -1269
H18 70 -33 -380
H19 257 291 -367
H20 -252 225 206
H21 328 -211 -213
H22 2182 -1159 2055
H23 -94 -1000 191
H24 -7141 1457 243
H25 -889 -263 1532
H26 1675 -433 -331